A distorted molecule: calculated forces (eV/Å, ±0.009) and positions (Å); atoms in the order of the SMILES, hydrogens last

CO/C(CC#N)=N/CCc1ccccc1:

Energy above the relaxed shape: 6.704 eV

atom,Fx (eV/Å),Fy (eV/Å),Fz (eV/Å),x (Å),y (Å),z (Å)
C1,-5.499,-2.148,-4.676,0.149,2.576,-2.605
O2,1.750,-1.545,5.517,0.839,2.198,-1.560
C3,-3.572,1.495,-1.320,0.179,1.587,-0.427
C4,1.290,-2.314,-10.420,1.152,1.396,0.870
C5,-4.255,13.720,14.983,0.846,2.268,1.734
N6,2.087,-7.002,-7.693,0.581,3.140,2.681
N7,8.494,3.366,-6.476,-1.153,1.440,-0.433
C8,-1.008,0.382,8.459,-1.828,0.772,0.440
C9,-0.243,-4.679,-2.887,-2.003,-0.638,0.276
C10,-5.924,3.689,-1.100,-0.660,-1.562,0.307
C11,0.612,0.698,-0.916,0.027,-1.705,-0.835
C12,0.143,-0.133,-6.197,1.274,-2.231,-0.736
C13,6.164,-2.490,6.458,1.601,-2.763,0.378
C14,-1.499,-1.416,-1.200,0.970,-2.538,1.594
C15,1.942,0.226,3.785,-0.315,-2.047,1.496
H16,1.418,3.385,1.183,-0.452,1.429,-3.114
H17,0.988,-0.898,0.131,-0.720,3.283,-2.425
H18,0.399,-0.289,0.925,0.719,2.966,-3.466
H19,0.797,-0.276,0.224,2.108,1.525,0.396
H20,-0.386,-4.567,1.642,0.881,0.456,1.007
H21,-1.554,0.028,-0.472,-2.728,1.295,0.656
H22,-0.109,-0.798,-0.984,-1.395,0.975,1.514
H23,1.256,0.111,1.457,-2.600,-0.816,-0.716
H24,-0.465,0.180,0.575,-2.625,-1.073,1.032
H25,-0.614,0.583,-1.073,-0.321,-1.316,-1.742
H26,-0.818,0.628,0.495,1.941,-2.453,-1.601
H27,-1.625,0.354,-0.393,2.657,-3.198,0.493
H28,0.767,-0.249,0.951,1.275,-2.999,2.488
H29,-0.534,-0.043,-0.979,-0.779,-1.844,2.477